Acidities of COC1CCC(S)C([N+](=O)[O-])C1, computed (isolated molecules, 298.15 K, ±2 kJ/mol):

ion formed	atom	deprotonation enthalpy (kJ/mol)
COC1CCC([S-])C([N+](=O)[O-])C1	S	1431.5
COC1CCC(S)[C-]([N+](=O)[O-])C1	C	1452.3